**Calculated tautomers (isolated molecules, 298.15 K, ±0.4 to 0.8 kcal/mol)**

tautomer A	tautomer B	ΔH (A to B) (kcal/mol)	ΔG (A to B) (kcal/mol)
C=C(O)OC(O)(C#N)Cc1ccc(Cl)cc1	CC(=O)OC(O)(C#N)Cc1ccc(Cl)cc1	-27.0	-27.4
Cc1ccc(SC2Sc3[nH]nnc3C2N)c(F)c1	Cc1ccc(SC2Sc3nn[nH]c3C2N)c(F)c1	-1.2	-0.6
Cc1ccc(SC2Sc3n[nH]nc3C2N)c(F)c1	Cc1ccc(SC2Sc3nn[nH]c3C2N)c(F)c1	3.4	3.9
C=C1N=C(Cl)C=CN1	Cc1nccc(Cl)n1	-22.6	-22.9
C=C1N=CC=C(Cl)N1	Cc1nccc(Cl)n1	-26.2	-26.3
CC(=O)C1=CC(c2ccc(C)cc2)C1	CC(=O)C1C=C(c2ccc(C)cc2)C1	-2.3	-1.9
CC(O)=C1C=C(c2ccc(C)cc2)C1	CC(=O)C1C=C(c2ccc(C)cc2)C1	-8.1	-8.1
C=C(O)C1=CC(c2ccc(C)cc2)C1	CC(=O)C1C=C(c2ccc(C)cc2)C1	-12.2	-12.7
C=C(O)C1C=C(c2ccc(C)cc2)C1	CC(=O)C1C=C(c2ccc(C)cc2)C1	-10.9	-11.5
CC(CC(C)C)=[N+]([O-])O	CC(C)CC(C)[N+](=O)[O-]	-11.3	-10.8